Conformers (computed, gas phase, atoms numbered as in the SMILES, hydrogens last, machine-learned potential, ±0.1 kcal/mol)

**CC(C)(C)OB(O)c1ccccc1**

conformer	shape	relative energy (kcal/mol)
1	C1-C2-O5-B6 180°; C2-O5-B6-O7 0°; O5-B6-O7-H23 -179°; O5-B6-C8-C9 -176°	0.00
2	C1-C2-O5-B6 -61°; C2-O5-B6-O7 -1°; O5-B6-O7-H23 0°; O5-B6-C8-C9 179°	2.16

**CC(C)(C)OB(O)c1cccnc1**

conformer	shape	relative energy (kcal/mol)
1	C1-C2-O5-B6 180°; C2-O5-B6-O7 0°; O5-B6-O7-H23 -180°; O5-B6-C8-C9 1°	0.00
2	C1-C2-O5-B6 179°; C2-O5-B6-O7 0°; O5-B6-O7-H23 178°; O5-B6-C8-C9 170°	0.62
3	C1-C2-O5-B6 62°; C2-O5-B6-O7 0°; O5-B6-O7-H23 0°; O5-B6-C8-C9 -179°	2.01

**CC(C)(C)OB(O)c1nnc(O[C@@H](O)c2nnn[nH]2)[nH]1**

conformer	shape	relative energy (kcal/mol)
1	C1-C2-O5-B6 61°; C2-O5-B6-O7 0°; O5-B6-O7-H30 -180°; O5-B6-C8-N9 180°; N10-C11-O12-C13 17°; hydrogen bond O14-H···N16 2.17 Å; hydrogen bond N19-H···N10 2.10 Å	0.00
2	C1-C2-O5-B6 -179°; C2-O5-B6-O7 0°; O5-B6-O7-H30 -180°; O5-B6-C8-N9 -179°; N10-C11-O12-C13 -11°; hydrogen bond O14-H···N10 2.02 Å	1.02
3	C1-C2-O5-B6 -179°; C2-O5-B6-O7 179°; O5-B6-O7-H30 0°; O5-B6-C8-N9 -2°; N10-C11-O12-C13 -11°; hydrogen bond O14-H···N10 2.01 Å	4.17

**CC(C)(C)OB(O)c1nnsc1CSc1ncn[nH]1**

conformer	shape	relative energy (kcal/mol)
1	C1-C2-O5-B6 -60°; C2-O5-B6-O7 -2°; O5-B6-O7-H29 180°; O5-B6-C8-N9 -179°; S11-C12-C13-S14 94°	0.00
2	C1-C2-O5-B6 81°; C2-O5-B6-O7 172°; O5-B6-O7-H29 -1°; O5-B6-C8-N9 -39°; S11-C12-C13-S14 114°	4.05
3	C1-C2-O5-B6 63°; C2-O5-B6-O7 4°; O5-B6-O7-H29 4°; O5-B6-C8-N9 9°; S11-C12-C13-S14 -80°	6.41
4	C1-C2-O5-B6 45°; C2-O5-B6-O7 -173°; O5-B6-O7-H29 0°; O5-B6-C8-N9 30°; S11-C12-C13-S14 67°	6.53
5	C1-C2-O5-B6 63°; C2-O5-B6-O7 -1°; O5-B6-O7-H29 -1°; O5-B6-C8-N9 0°; S11-C12-C13-S14 82°	8.49

**CC(C)(C)OB(OC(=O)OCBr)c1cn[nH]n1**

conformer	shape	relative energy (kcal/mol)
1	C1-C2-O5-B6 -65°; C2-O5-B6-O7 7°; O5-B6-O7-C8 -149°; B6-O7-C8-O9 41°; O7-C8-O10-C11 -175°	0.00
2	C1-C2-O5-B6 -177°; C2-O5-B6-O7 -6°; O5-B6-O7-C8 148°; B6-O7-C8-O9 -41°; O7-C8-O10-C11 178°	0.41
3	C1-C2-O5-B6 59°; C2-O5-B6-O7 -178°; O5-B6-O7-C8 5°; B6-O7-C8-O9 84°; O7-C8-O10-C11 179°	1.68
4	C1-C2-O5-B6 -14°; C2-O5-B6-O7 13°; O5-B6-O7-C8 -134°; B6-O7-C8-O9 18°; O7-C8-O10-C11 -172°	4.52

**CC(C)(C)OC(=O)c1nc(Cl)ccc1NC(=O)CC(F)(F)F**

conformer	shape	relative energy (kcal/mol)
1	C1-C2-O5-C6 180°; C2-O5-C6-O7 1°; O5-C6-C8-N9 2°; C13-C14-N15-C16 0°; C14-N15-C16-O17 3°; hydrogen bond N15-H···O7 1.79 Å	0.00
2	C1-C2-O5-C6 63°; C2-O5-C6-O7 0°; O5-C6-C8-N9 9°; C13-C14-N15-C16 -5°; C14-N15-C16-O17 2°; hydrogen bond N15-H···O7 1.80 Å	0.02
3	C1-C2-O5-C6 63°; C2-O5-C6-O7 0°; O5-C6-C8-N9 2°; C13-C14-N15-C16 -4°; C14-N15-C16-O17 -1°; hydrogen bond N15-H···O7 1.79 Å	0.04
4	C1-C2-O5-C6 62°; C2-O5-C6-O7 0°; O5-C6-C8-N9 0°; C13-C14-N15-C16 -1°; C14-N15-C16-O17 0°; hydrogen bond N15-H···O7 1.79 Å	1.07